House of single atoms of Si, Si16, calculated

Start (Å):
Si (-4.06, -0.03, 0.02); Si (-2.13, -0.01, 0.01); Si (-0.32, 0.06, 0.10); Si (1.58, 0.06, 0.08); Si (3.52, -0.00, -0.07); Si (4.01, 1.40, -0.02); Si (4.04, 3.33, -0.04); Si (4.02, 5.12, 0.04); Si (2.87, 6.50, -0.00); Si (1.45, 7.98, 0.03); Si (0.26, 9.24, 0.02); Si (-1.15, 8.28, -0.08); Si (-2.55, 6.88, -0.09); Si (-3.90, 5.57, -0.00); Si (-4.07, 3.88, 0.01); Si (-4.02, 1.80, 0.01)

Relaxed: Si16
Energy released: 4262 kJ/mol, ±2%

Relaxed positions (Å):
Si -0.04 1.01 0.79
Si -2.10 2.90 -0.03
Si -0.89 2.99 -2.09
Si 0.78 3.18 -0.44
Si 0.74 0.86 -1.45
Si 2.34 1.36 0.25
Si 0.95 2.88 1.93
Si 2.77 3.87 0.85
Si 1.35 5.94 0.02
Si -0.50 7.78 -1.24
Si 1.51 6.81 -2.21
Si -0.21 5.32 -1.77
Si -0.94 6.08 0.32
Si -2.63 4.80 1.28
Si -1.32 3.19 2.29
Si -2.28 1.11 1.51

* * *

Spider of single atoms of C and O, C20O19

Start (Å):
C 1.60 -0.11 0.02
C 0.95 1.23 0.05
O -0.36 1.49 0.06
O -1.29 0.56 -0.01
C -1.26 -0.51 0.04
O -0.25 -1.39 0.04
C 0.94 -1.27 -0.07
C 2.67 1.08 0.69
O 3.74 1.62 1.14
C 4.73 1.96 0.08
C 5.48 2.25 -0.98
O 1.06 2.79 0.65
C 1.47 3.87 1.26
O 1.96 4.62 0.15
O 2.32 5.57 -1.04
C -1.10 2.61 0.66
O -1.56 3.85 1.14
O -1.89 4.62 0.08
C -2.30 5.44 -0.94
O -2.60 1.06 0.80
C -3.86 1.47 1.30
C -4.59 1.88 0.15
O -5.65 2.27 -0.87
O -2.72 -1.23 0.67
O -3.76 -1.51 1.27
O -4.68 -2.01 0.02
O -5.62 -2.34 -1.07
C -1.10 -2.63 0.69
C -1.60 -3.76 1.24
C -2.03 -4.59 0.12
C -2.22 -5.54 -1.05
O 1.19 -2.65 0.66
O 1.74 -3.76 1.27
C 2.07 -4.72 -0.05
C 2.35 -5.42 -1.03
C 2.71 -1.10 0.67
O 3.79 -1.51 1.25
O 4.56 -1.88 0.05
C 5.50 -2.28 -0.99

Relaxed: C7O4, C6O, CO2, 6 CO (carbon monoxide) and 3 O2 (oxygen)
Energy released: 88.8 eV, ±2%

Relaxed positions (Å):
C (2.27, -0.26, 0.93); C (1.88, 0.68, -0.18); O (1.10, 0.69, -1.09); O (-1.70, -0.44, -1.76); C (-1.11, -1.01, -0.94); O (-0.54, -1.59, -0.11); C (1.91, -1.47, 1.33); C (2.91, 1.62, 0.36); O (3.38, 2.78, 0.03); C (2.94, 3.48, -0.97); C (2.55, 4.35, -1.82); O (2.53, 3.46, 2.94); C (2.32, 4.31, 3.65); O (3.47, 6.16, 1.13); O (3.95, 6.80, 0.23); C (-0.83, 2.97, 0.66); O (0.28, 3.18, 0.74); O (-0.89, 4.96, -1.94); C (-0.67, 5.33, -2.98); O (-3.09, 0.30, 1.06); C (-3.90, 1.07, 0.86); C (-5.39, 2.44, -2.11); O (-6.44, 2.64, -1.77); O (-3.81, -2.56, -0.56); O (-4.49, -2.82, 0.41); O (-6.21, -4.19, -1.82); O (-6.58, -4.97, -2.66); C (-0.70, -5.38, 1.91); C (-1.60, -5.58, 1.03); C (-2.52, -5.78, 0.14); C (-3.46, -5.97, -0.73); O (1.65, -2.52, 1.72); O (2.00, -4.75, 4.40); C (1.15, -4.96, 3.63); C (0.20, -5.20, 2.79); C (3.32, 0.69, 1.44); O (4.12, 0.68, 2.32); O (4.80, 0.57, -1.72); C (5.65, 0.32, -2.42)

* * *

Tree of single atoms of C, H and S, C6H2S4

Start (Å):
C (0.01, -0.01, -0.06); C (-0.03, 1.27, -0.04); C (-0.05, 2.88, 0.13); C (0.05, 4.13, 0.05); C (0.01, 5.50, -0.18); C (0.04, 6.94, 0.04); S (-2.87, 3.09, -0.08); S (-1.44, 2.45, -0.03); S (1.50, 2.47, 0.06); S (3.02, 2.99, -0.03); H (-1.93, 5.49, -0.06); H (1.96, 5.59, -0.05)

Relaxed: C6H2S4
Energy released: 2406 kJ/mol, ±2%

Heated to 2200 K, 1.5 ps at each temperature: C4H2S and C2S3